Computed conformers (gas phase, atoms numbered as in the SMILES, hydrogens last, ±0.4 kJ/mol):

**CS(=O)(=O)[C@H](O)/C=C/C(=O)c1ccco1**

conformer: shape, ΔE (kJ/mol)
1: C1-S2-C5-O6 69°; S2-C5-O6-H20 50°; S2-C5-C7-C8 122°; C7-C8-C9-O10 5°; C8-C9-C11-C12 180°, 0.00
2: C1-S2-C5-O6 72°; S2-C5-O6-H20 48°; S2-C5-C7-C8 -82°; C7-C8-C9-O10 -4°; C8-C9-C11-C12 179°; hydrogen bond O6-H···O4 2.29 Å, 4.00
3: C1-S2-C5-O6 72°; S2-C5-O6-H20 47°; S2-C5-C7-C8 -85°; C7-C8-C9-O10 -8°; C8-C9-C11-C12 179°; hydrogen bond O6-H···O3 2.28 Å, 4.08
4: C1-S2-C5-O6 71°; S2-C5-O6-H20 48°; S2-C5-C7-C8 124°; C7-C8-C9-O10 8°; C8-C9-C11-C12 2°; hydrogen bond O6-H···O3 2.30 Å, 4.23
5: C1-S2-C5-O6 68°; S2-C5-O6-H20 52°; S2-C5-C7-C8 123°; C7-C8-C9-O10 -151°; C8-C9-C11-C12 -170°, 6.59

**CS(=O)(=O)[C@H](O)/C=C\C(=O)c1ccco1**

1: C1-S2-C5-O6 -162°; S2-C5-O6-H20 46°; S2-C5-C7-C8 -103°; C7-C8-C9-O10 18°; C8-C9-C11-C12 -179°; hydrogen bond O6-H···O3 2.21 Å, 0.00
2: C1-S2-C5-O6 -51°; S2-C5-O6-H20 -82°; S2-C5-C7-C8 85°; C7-C8-C9-O10 17°; C8-C9-C11-C12 4°; hydrogen bond O6-H···O10 1.67 Å, 0.13
3: C1-S2-C5-O6 -95°; S2-C5-O6-H20 -25°; S2-C5-C7-C8 -82°; C7-C8-C9-O10 5°; C8-C9-C11-C12 -179°; hydrogen bond O6-H···O4 2.01 Å, 1.72
4: C1-S2-C5-O6 -82°; S2-C5-O6-H20 -38°; S2-C5-C7-C8 -84°; C7-C8-C9-O10 -1°; C8-C9-C11-C12 179°; hydrogen bond O6-H···O3 2.11 Å, 2.06
5: C1-S2-C5-O6 -52°; S2-C5-O6-H20 169°; S2-C5-C7-C8 -172°; C7-C8-C9-O10 -14°; C8-C9-C11-C12 -179°; hydrogen bond O6-H···O10 1.89 Å, 3.71